# Conformers (computed, isolated molecules, atoms numbered as in the SMILES, hydrogens last, from a machine-learned potential, ±0.4 kJ/mol)

## N#CC/C=C\c1cccc(CO)c1

conformer: shape | ΔE (kJ/mol)
1: C2-C3-C4-C5 -101°; C4-C5-C6-C7 -141°; C9-C10-C11-O12 -51°; C10-C11-O12-H23 -59° | 0.0
2: C2-C3-C4-C5 -94°; C4-C5-C6-C7 -131°; C9-C10-C11-O12 119°; C10-C11-O12-H23 73° | 1.0
3: C2-C3-C4-C5 -102°; C4-C5-C6-C7 -138°; C9-C10-C11-O12 -9°; C10-C11-O12-H23 179° | 2.5
4: C2-C3-C4-C5 -102°; C4-C5-C6-C7 -136°; C9-C10-C11-O12 36°; C10-C11-O12-H23 -174° | 2.9
5: C2-C3-C4-C5 105°; C4-C5-C6-C7 -44°; C9-C10-C11-O12 -171°; C10-C11-O12-H23 180° | 3.4

## CSC(C)(C)c1ccc2nnccc2c1CN

1: C1-S2-C3-C4 180°; S2-C3-C6-C7 128°; C14-C15-C16-N17 -69°; C15-C16-N17-H33 -72° | 0.0
2: C1-S2-C3-C4 -73°; S2-C3-C6-C7 -117°; C14-C15-C16-N17 -80°; C15-C16-N17-H33 172° | 2.6
3: C1-S2-C3-C4 51°; S2-C3-C6-C7 123°; C14-C15-C16-N17 -67°; C15-C16-N17-H33 -66° | 7.2
4: C1-S2-C3-C4 64°; S2-C3-C6-C7 -114°; C14-C15-C16-N17 -76°; C15-C16-N17-H33 57° | 9.8
5: C1-S2-C3-C4 73°; S2-C3-C6-C7 -57°; C14-C15-C16-N17 89°; C15-C16-N17-H33 -170° | 11.3

## CC#C[C@H]1C=CCC[C@H]1c1ccncc1

conformer: shape; ΔE (kJ/mol)
1: C8-C9-C10-C11 31°; 0.0
2: C8-C9-C10-C11 -84°; 4.5
3: C8-C9-C10-C11 -52°; 7.8